# Deprotonation enthalpies of NCC(=O)NCc1ccccc1 (calculated, gas phase, 298.15 K, from a machine-learned potential, ±2 kJ/mol)

ion formed: atom, deprotonation enthalpy (kJ/mol)
NCC(=O)[N-]Cc1ccccc1: N, 1479
N[CH-]C(=O)NCc1ccccc1: C, 1561